**Reaction enthalpies from bond strengths, computed (isolated molecules, 298.15 K, bond dissociation enthalpies in kJ/mol, from a machine-learned potential, ±2 kJ/mol)**

CC(=O)Nc1coc(C(C)=O)n1 + chlorine, ClCl -> CC(=O)Nc1nc(C(C)=O)oc1Cl + hydrogen chloride, Cl: ΔH -86.7 kJ/mol
  broken: C-H in CC(=O)Nc1coc(C(C)=O)n1 516.2, Cl-Cl in chlorine, ClCl 242.0
  formed: C-Cl in CC(=O)Nc1nc(C(C)=O)oc1Cl 413.8, H-Cl in hydrogen chloride, Cl 431.1